**Geometry, computed (gas phase, Å, at the energy minimum)**

36
C12H14F3N3O4
C -1.237 -3.192 -0.332
C 1.469 0.858 -1.782
H 1.231 -3.803 0.157
C -0.330 -0.851 -0.060
H -2.179 2.440 1.541
N 1.429 4.209 -3.149
H 1.381 -2.605 -0.954
O 1.246 3.274 -2.092
H 0.982 -0.308 2.418
H -0.504 -0.800 -1.135
C 1.901 2.240 -3.904
H 1.838 -0.618 0.220
H -0.623 2.612 0.675
C 0.926 -0.040 0.311
N 1.160 -2.806 0.015
C -1.456 -0.134 0.685
H -2.464 0.647 3.242
O -1.869 1.058 -0.011
F -2.482 -2.866 0.031
H 2.203 1.517 -4.636
F -1.062 -4.481 -0.000
C 1.549 2.082 -2.606
O 1.044 1.118 -0.555
H -0.951 1.259 3.910
C 0.674 0.473 1.719
O 1.766 -0.228 -2.218
H -1.148 -0.469 3.622
H 1.263 1.364 1.935
C -1.382 0.522 3.231
C -0.832 0.697 1.834
C -1.367 1.907 1.046
H -2.306 -0.767 0.928
H -0.332 -2.449 1.413
N 1.804 3.584 -4.173
C -0.171 -2.327 0.338
F -1.174 -3.117 -1.664

Structure: C[C@]12CO[C@H]1[C@H]([C@H](N)C(F)(F)F)[C@@H](OC(=O)c1cnno1)C2

36
C12H14F3N3O4
O 1.554 -1.997 1.865
F 1.555 1.627 2.083
O 3.133 -0.865 -1.097
H -3.989 -0.926 -0.123
H -1.196 1.081 -1.689
C 2.963 -1.544 0.038
H -1.661 1.378 1.199
C 4.054 -2.315 0.257
C -1.226 -1.709 -1.888
H 0.009 4.084 -0.489
C 1.732 -1.388 0.842
H -1.515 -1.311 -2.861
N -0.610 3.303 -0.327
C -3.323 -0.540 -0.895
H -0.094 -0.265 2.087
H -3.742 -0.741 -1.882
N 4.412 -1.255 -1.592
C -1.628 0.642 -0.790
H -1.370 3.620 0.261
H 4.278 -2.989 1.060
C -1.375 -1.306 0.635
C 0.779 2.599 1.583
H -0.138 -1.706 -1.829
H -0.977 -2.319 0.685
C 0.093 2.194 0.285
C -1.832 -0.889 -0.771
H -2.199 -1.236 1.348
O -3.054 0.869 -0.723
H -1.566 -2.744 -1.832
F 1.566 3.665 1.393
N 4.911 -2.085 -0.792
C -0.331 -0.268 1.027
H 0.892 1.874 -0.386
C -0.893 1.049 0.493
O 0.895 -0.516 0.289
F -0.106 2.927 2.534

Structure: C[C@]12CO[C@H]1[C@H]([C@@H](N)C(F)(F)F)[C@H](OC(=O)c1cnno1)C2

28
C8H15NO3S
O 0.903 0.584 -2.637
H -1.330 -1.488 -3.627
H 0.884 -2.567 0.186
H -1.387 -0.988 -0.578
C -1.135 1.147 -0.460
C -1.410 1.166 1.041
O 0.689 -1.867 -2.247
H -2.020 1.325 -1.068
H -1.542 2.172 1.437
N -1.217 -0.579 -3.201
C 1.799 0.079 0.376
H -0.504 -0.121 2.554
O 1.746 1.425 0.813
H 2.488 -0.490 1.013
C 0.963 1.376 1.992
C 0.423 -1.963 0.966
H -1.180 0.164 -3.883
C 0.379 -0.497 0.563
H 0.657 2.391 2.240
C -0.575 -0.259 -0.637
H 1.560 0.972 2.818
H -2.326 0.609 1.247
H -0.369 1.876 -0.724
H -0.583 -2.346 1.143
H 2.171 0.070 -0.643
S 0.126 -0.550 -2.243
C -0.209 0.445 1.671
H 0.997 -2.084 1.885

Structure: C[C@]12COC[C@H]1CC[C@H]2S(N)(=O)=O

52
C17H30N2OS2
C 1.305 -0.027 3.401
H -0.401 -0.768 4.483
H -0.847 0.767 -3.047
H 0.000 -2.886 -3.599
C -2.300 -0.437 -4.098
H -0.959 -1.245 0.271
H 2.106 1.917 4.021
H -0.928 3.959 3.866
H -1.574 0.339 -7.155
C 0.971 -0.531 0.873
H 3.311 -0.562 4.012
H -2.104 -2.538 -4.747
H -1.294 2.367 2.046
C -1.586 -0.009 -2.818
C 0.566 -1.141 4.143
H 1.829 0.772 5.318
C 1.417 1.152 4.382
C 0.568 0.351 2.083
H 0.817 3.841 3.687
C -0.303 2.814 2.152
C -1.479 -1.645 -4.658
H 1.140 -1.455 5.017
C 1.412 -1.951 1.190
N -2.296 0.552 -5.184
O -1.051 -1.233 -5.949
H 0.691 1.845 0.553
H -2.262 0.387 -2.063
S -0.131 1.978 4.821
H 0.525 -1.258 -4.039
H 1.648 -2.461 0.258
S 2.910 -2.008 2.202
H -0.645 0.418 -0.201
C 0.742 1.820 1.643
C -0.324 -1.853 -3.691
C 2.748 -0.434 3.086
H 0.951 -0.497 -1.807
H 3.234 0.359 2.513
C -0.829 -1.274 -2.370
C -0.186 -0.577 -0.123
H -0.499 0.187 2.269
H -0.283 3.698 1.508
N 0.242 -1.105 -1.410
H -3.328 -0.736 -3.894
H -1.511 1.176 -5.037
H 0.396 -2.020 3.531
H -1.549 -1.969 -1.925
H -2.918 -0.742 -6.690
H 1.750 2.169 1.888
H 0.606 -2.504 1.673
H 1.822 -0.041 0.383
C -2.002 -0.250 -6.350
C -0.118 3.288 3.582

Structure: C[C@]12CSCCC[C@H]1[C@H](CN[C@H]1C[C@H]3NCO[C@H]3C1)CSC2

41
C12H19F2N7O
C -0.800 0.301 -1.778
O -2.665 -2.506 2.292
C 1.932 -0.930 0.234
C -0.558 2.542 -2.667
C 2.426 0.964 -1.360
H -0.354 -4.597 2.792
H 1.428 -0.814 -1.889
H -0.723 1.754 1.454
H -0.271 5.266 -1.036
N 0.155 0.393 -0.691
H -1.785 0.564 -1.382
H 1.390 -2.253 2.591
C 0.548 -1.648 2.258
C 1.475 -0.162 -1.012
F 2.589 1.785 -0.279
H 0.073 -3.263 0.876
H -2.143 0.991 0.727
H 0.038 -1.261 3.141
N -0.202 3.163 -1.512
N -1.235 -4.139 2.923
H 2.967 -0.715 0.489
N -0.396 1.179 -2.866
C -1.567 -3.027 2.224
N -0.970 -1.494 0.404
H -1.971 -1.424 0.547
N -0.988 3.400 -3.552
H -1.532 0.395 2.261
H -1.931 -4.567 3.505
H -0.854 -0.714 -2.183
H 0.177 2.697 -0.702
H 1.852 -2.000 0.048
C -0.444 -2.441 1.381
H 2.097 1.570 -2.200
C -1.233 0.804 1.297
N -0.904 4.657 -2.962
H -0.797 0.919 -3.754
H 1.332 0.362 1.874
C -0.324 -0.178 0.575
C 0.960 -0.510 1.338
F 3.651 0.449 -1.649
C -0.442 4.488 -1.757

Structure: C[C@]12N[C@H](C(N)=O)C[C@H]1C[C@H](C(F)F)N2CNc1nnc[nH]1

41
C12H19F2N7O
H 2.506 -0.549 -1.404
H 0.575 0.827 1.540
H 1.061 -1.238 -2.107
N 1.999 1.996 -2.983
N -0.465 -0.917 0.263
H 2.726 1.896 1.344
H 1.496 -0.984 2.880
H -4.786 1.222 1.644
C 1.417 -1.091 1.801
C -1.317 -1.599 -0.692
H -1.073 -0.618 2.901
C 0.049 -1.722 1.393
C 0.688 -0.191 -0.259
H 2.537 2.170 -3.811
N 0.453 1.084 -0.944
H 1.056 1.653 -3.022
C -2.803 0.277 -0.671
C 2.585 2.133 -1.777
C 1.344 0.223 1.046
N -2.124 -0.651 -1.445
N -3.628 -0.061 0.354
H 3.316 0.689 0.216
H -0.381 1.521 -0.561
H -3.774 -0.973 0.747
N -3.626 2.123 0.120
H -1.568 -0.142 -2.121
C -0.929 -1.636 2.542
H 1.330 2.884 -0.275
N -2.774 1.573 -0.833
C 1.572 -1.054 -1.163
H -1.971 -2.273 -0.144
H 2.243 -1.716 1.467
C 1.660 1.892 -0.588
F -0.508 -2.414 3.569
C -4.105 1.136 0.816
O 3.747 2.462 -1.613
H 0.160 -2.782 1.138
F -2.156 -2.121 2.173
C 2.419 1.183 0.585
H -0.765 -2.199 -1.420
H 1.812 -2.014 -0.706

Structure: C[C@]12N[C@H](C(N)=O)C[C@@H]1C[C@@H](C(F)F)N2CNc1nnc[nH]1